Conformers of N/N=C\CCl (calculated, isolated molecules, atoms numbered as in the SMILES, hydrogens last, ±0.004 eV)

| conformer | shape | ΔE (eV) |
| --- | --- | --- |
| 1 | H6-N1-N2-C3 165°; N2-C3-C4-Cl5 -73° | 0.000 |
| 2 | H6-N1-N2-C3 -40°; N2-C3-C4-Cl5 -173° | 0.080 |